Calculated bond lengths and angles of CC(=O)O[C@@H]1C(=O)N[C@@H]1CCl (gas phase, atoms numbered as in the SMILES, hydrogens last):

{"bond": "C1-C2", "length_angstrom": 1.496}
{"bond": "C2=O3", "length_angstrom": 1.203}
{"bond": "C2-O4", "length_angstrom": 1.356}
{"bond": "O4-C5", "length_angstrom": 1.413}
{"bond": "C5-C6", "length_angstrom": 1.542}
{"bond": "C6=O7", "length_angstrom": 1.198}
{"bond": "C6-N8", "length_angstrom": 1.368}
{"bond": "N8-C9", "length_angstrom": 1.462}
{"bond": "C9-C10", "length_angstrom": 1.507}
{"bond": "C10-Cl11", "length_angstrom": 1.785}
{"bond": "C9-C5", "length_angstrom": 1.555}
{"bond": "C1-H12", "length_angstrom": 1.088}
{"bond": "C1-H13", "length_angstrom": 1.088}
{"bond": "C1-H14", "length_angstrom": 1.084}
{"bond": "C5-H15", "length_angstrom": 1.087}
{"bond": "N8-H16", "length_angstrom": 1.006}
{"bond": "C9-H17", "length_angstrom": 1.089}
{"bond": "C10-H18", "length_angstrom": 1.086}
{"bond": "C10-H19", "length_angstrom": 1.086}

{"angle": "C1-C2-O3", "value_degrees": 126.5}
{"angle": "C1-C2-O4", "value_degrees": 110.9}
{"angle": "O3-C2-O4", "value_degrees": 122.5}
{"angle": "C2-O4-C5", "value_degrees": 114.4}
{"angle": "O4-C5-C6", "value_degrees": 112.6}
{"angle": "O4-C5-C9", "value_degrees": 117.8}
{"angle": "C6-C5-C9", "value_degrees": 86.0}
{"angle": "C5-C6-O7", "value_degrees": 135.6}
{"angle": "C5-C6-N8", "value_degrees": 90.6}
{"angle": "O7-C6-N8", "value_degrees": 133.8}
{"angle": "C6-N8-C9", "value_degrees": 96.5}
{"angle": "N8-C9-C10", "value_degrees": 114.5}
{"angle": "N8-C9-C5", "value_degrees": 86.7}
{"angle": "C10-C9-C5", "value_degrees": 115.6}